Computed heats of reaction (gas phase, 298.15 K, ±3 kJ/mol)

| reaction | type | reaction enthalpy (kJ/mol) | Gibbs energy of reaction (kJ/mol) |
| --- | --- | --- | --- |
| CS(=O)(=O)c1cc(C#N)cc(C=O)c1 + methane (C) -> hydrogen cyanide (C#N) + Cc1cc(C=O)cc(S(C)(=O)=O)c1 | exchange of groups with methane | 19.7 | 15.4 |